**Tautomers, calculated (gas phase, 298.15 K, ±0.02 eV)**

tautomer A: tautomer B, ΔH (A to B) (eV), ΔG (A to B) (eV), B at equilibrium (%)
CS(=O)(=O)CC(=O)C=CCN: CS(=O)(=O)C=C(O)C=CCN, 0.132, 0.145, <1
CS(=O)(=O)CC(=O)C=CCO: CS(=O)(=O)C=C(O)C=CCO, 0.102, 0.117, 1
CS(=O)(=O)CC(=O)C=CCS: CS(=O)(=O)C=C(O)C=CCS, 0.102, 0.123, <1
CS(=O)(=O)CC(=O)C=CC[N+](=O)[O-]: CS(=O)(=O)C=C(O)C=CC=[N+]([O-])O, 0.279, 0.321, <1
CS(=O)(=O)CC(=O)C=CC[N+](=O)[O-]: CS(=O)(=O)CC(=O)CC=C=[N+]([O-])O, 1.644, 1.647, <1
CS(=O)(=O)CC(=O)C=CC[N+](=O)[O-]: CS(=O)(=O)CC(=O)CC=C[N+](=O)[O-], 0.026, 0.038, 19
CS(=O)(=O)CC(=O)C=CC[N+](=O)[O-]: CS(=O)(=O)CC(O)=CC=C=[N+]([O-])O, 1.794, 1.814, <1
CS(=O)(=O)CC=CC(=O)CBr: CS(=O)(=O)CC=CC(O)=CBr, 0.221, 0.208, <1
CS(=O)(=O)CC=CC(=O)CC#N: CS(=O)(=O)CC=CC(O)=CC#N, 0.130, 0.127, <1